Reaction thermochemistry (computed, isolated molecules, 298.15 K, machine-learned potential, ±2 kJ/mol)

| reaction | heat of reaction (kJ/mol) | Gibbs energy of reaction (kJ/mol) | log10 K |
| --- | --- | --- | --- |
| CSCC(=O)CF + C#N → CSCC(O)(C#N)CF | -47.7 | 1.0 | -0.2 |
| CSCC(=O)CF + NO → CSCC(CF)=NO + O | -47.6 | -41.6 | 7.3 |
| CSCC(=O)CN + NO → CSCC(CN)=NO + O | -44.1 | -35.6 | 6.2 |
| CSCC(=O)CN + C → CN + CSCC(C)=O | 20.1 | 11.7 | -2.0 |
| CSCC(=O)CNC(C)=O + [H][H] → CSCC(O)CNC(C)=O | -67.4 | -29.8 | 5.2 |
| CSCC(=O)CNC(C)=O + C → CC(=O)CNC(C)=O + CSC | 11.6 | 1.0 | -0.2 |
| CSCC(=O)COP(=O)(O)O + C → CC(=O)COP(=O)(O)O + CSC | 13.0 | 0.7 | -0.1 |
| CSCC(=O)COP(=O)(O)O + NO → CSCC(COP(=O)(O)O)=NO + O | -41.2 | -35.3 | 6.2 |
| CSCC(=O)CS + OO → CS(=O)CC(=O)CS + O | -217.1 | -209.1 | 36.6 |
| CSCC(=O)CS + [H][H] → CSCC(O)CS | -67.7 | -29.8 | 5.2 |
| CSCC(C)=O + ClCl → CSC(Cl)C(C)=O + Cl | -109.9 | -107.1 | 18.8 |
| CSCC(C)=O + ClCl → CC(=O)CSCCl + Cl | -113.4 | -109.9 | 19.3 |